Conformers (calculated, gas phase, atoms numbered as in the SMILES, hydrogens last, ±0.004 eV):

**OCC[C@H]1C=C[C@@H](c2ccccc2)C=C1**

conformer: shape, ΔE (eV)
1: H16-O1-C2-C3 59°; O1-C2-C3-C4 -71°; C2-C3-C4-C5 -60°; C6-C7-C8-C9 -130°, 0.000
2: H16-O1-C2-C3 -180°; O1-C2-C3-C4 -59°; C2-C3-C4-C5 174°; C6-C7-C8-C9 61°, 0.061
3: H16-O1-C2-C3 180°; O1-C2-C3-C4 -180°; C2-C3-C4-C5 -63°; C6-C7-C8-C9 62°, 0.063
4: H16-O1-C2-C3 64°; O1-C2-C3-C4 179°; C2-C3-C4-C5 -62°; C6-C7-C8-C9 59°, 0.071
5: H16-O1-C2-C3 -74°; O1-C2-C3-C4 62°; C2-C3-C4-C5 62°; C6-C7-C8-C9 63°, 0.089

**OCC[C@H]1C=C[C@H](c2ccccc2)C=C1**

1: H16-O1-C2-C3 -61°; O1-C2-C3-C4 72°; C2-C3-C4-C5 -64°; C6-C7-C8-C9 118°, 0.000
2: H16-O1-C2-C3 -179°; O1-C2-C3-C4 -58°; C2-C3-C4-C5 175°; C6-C7-C8-C9 118°, 0.041
3: H16-O1-C2-C3 -180°; O1-C2-C3-C4 -179°; C2-C3-C4-C5 -63°; C6-C7-C8-C9 117°, 0.051
4: H16-O1-C2-C3 71°; O1-C2-C3-C4 -62°; C2-C3-C4-C5 174°; C6-C7-C8-C9 119°, 0.071
5: H16-O1-C2-C3 -61°; O1-C2-C3-C4 -174°; C2-C3-C4-C5 171°; C6-C7-C8-C9 118°, 0.078

**COC(=O)/C(Cc1ccc(C(F)(F)F)cc1)=N/O**

1: C1-O2-C3-O4 0°; O2-C3-C5-C6 -174°; C3-C5-C6-C7 84°; C5-C6-C7-C8 85°; C9-C10-C11-F12 -28°, 0.000
2: C1-O2-C3-O4 0°; O2-C3-C5-C6 175°; C3-C5-C6-C7 -83°; C5-C6-C7-C8 94°; C9-C10-C11-F12 96°, 0.000
3: C1-O2-C3-O4 0°; O2-C3-C5-C6 -178°; C3-C5-C6-C7 89°; C5-C6-C7-C8 95°; C9-C10-C11-F12 -55°, 0.001
4: C1-O2-C3-O4 0°; O2-C3-C5-C6 179°; C3-C5-C6-C7 -90°; C5-C6-C7-C8 82°; C9-C10-C11-F12 -179°, 0.002
5: C1-O2-C3-O4 -1°; O2-C3-C5-C6 -5°; C3-C5-C6-C7 -77°; C5-C6-C7-C8 121°; C9-C10-C11-F12 135°, 0.091

**COC(=O)/C(Cc1ccc(C(F)(F)F)cc1)=N\O**

1: C1-O2-C3-O4 1°; O2-C3-C5-C6 -119°; C3-C5-C6-C7 59°; C5-C6-C7-C8 78°; C9-C10-C11-F12 -28°, 0.000
2: C1-O2-C3-O4 1°; O2-C3-C5-C6 58°; C3-C5-C6-C7 51°; C5-C6-C7-C8 63°; C9-C10-C11-F12 -148°, 0.047
3: C1-O2-C3-O4 0°; O2-C3-C5-C6 57°; C3-C5-C6-C7 52°; C5-C6-C7-C8 67°; C9-C10-C11-F12 28°, 0.048
4: C1-O2-C3-O4 -1°; O2-C3-C5-C6 62°; C3-C5-C6-C7 56°; C5-C6-C7-C8 39°; C9-C10-C11-F12 98°, 0.050

**CP(C)[C@@H]1[C@@H](C(N)=O)NCC[C@@H]1S(=O)(=O)c1nnsn1**

1: C1-P2-C4-C5 -55°; C4-C5-C6-N7 161°; C5-C6-N7-H29 -8°; C11-C12-S13-O14 -177°; C12-S13-C16-N17 23°; P2 on C4 axial; C6 on C5 axial; S13 on C12 equatorial, 0.000
2: C1-P2-C4-C5 29°; C4-C5-C6-N7 156°; C5-C6-N7-H29 -4°; C11-C12-S13-O14 50°; C12-S13-C16-N17 49°; P2 on C4 axial; C6 on C5 axial; S13 on C12 equatorial, 0.027
3: C1-P2-C4-C5 2°; C4-C5-C6-N7 153°; C5-C6-N7-H29 -8°; C11-C12-S13-O14 43°; C12-S13-C16-N17 121°; hydrogen bond N9-H···O15 2.22 Å, 0.067
4: C1-P2-C4-C5 -143°; C4-C5-C6-N7 158°; C5-C6-N7-H29 175°; C11-C12-S13-O14 -82°; C12-S13-C16-N17 101°; P2 on C4 axial; C6 on C5 axial; S13 on C12 equatorial, 0.076
5: C1-P2-C4-C5 -159°; C4-C5-C6-N7 162°; C5-C6-N7-H29 -7°; C11-C12-S13-O14 -178°; C12-S13-C16-N17 21°; P2 on C4 axial; C6 on C5 axial; S13 on C12 equatorial, 0.096